Enthalpies of homolysis, computed (isolated molecules, 298.15 K, ±2 kJ/mol)

CSCNC(=O)OCNC(C)=O:

bond,radicals formed,enthalpy of homolysis (kJ/mol)
C-S,C[S] + [CH2]NC(=O)OCNC(C)=O,284
C-S,[CH3] + CC(=O)NCOC(=O)NC[S],314
C-O,CSCNC([O])=O + [CH2]NC(C)=O,367
C-C,CSCNC(=O)OCN[C]=O + [CH3],373
C-N,[CH2]SC + CC(=O)NCOC([NH])=O,379
C-H,CS[CH]NC(=O)OCNC(C)=O + [H],386
C-H,[CH2]SCNC(=O)OCNC(C)=O + [H],396
C-H,[CH2]C(=O)NCOC(=O)NCSC + [H],412
C-H,CSCNC(=O)O[CH]NC(C)=O + [H],412
C-N,CSCNC(=O)OC[NH] + C[C]=O,413
C-N,[CH2]OC(=O)NCSC + CC([NH])=O,417
C-O,CSCN[C]=O + CC(=O)NC[O],423
C-N,CSC[NH] + CC(=O)NCO[C]=O,432
N-H,CSC[N]C(=O)OCNC(C)=O + [H],455
N-H,CSCNC(=O)OC[N]C(C)=O + [H],460

C=C(C)C=NC:

bond,radicals formed,enthalpy of homolysis (kJ/mol)
C-N,C=C(C)C=[N] + [CH3],317
C-H,[CH2]N=CC(=C)C + [H],353
C-H,[CH2]C(=C)C=NC + [H],378
C-C,C=[C]C=NC + [CH3],410
C-H,C=C(C)[C]=NC + [H],412
C-C,C=[C]C + [CH]=NC,429
C-H,[CH]=C(C)C=NC + [H],471

CC(=O)Oc1nccc(C#N)n1:

bond,radicals formed,enthalpy of homolysis (kJ/mol)
C-O,C[C]=O + N#Cc1ccnc([O])n1,371
C-C,[CH3] + N#Cc1ccnc(O[C]=O)n1,394
C-H,[CH2]C(=O)Oc1nccc(C#N)n1 + [H],414
C-O,CC([O])=O + N#Cc1ccn[c]n1,424
C-H,CC(=O)Oc1n[c]cc(C#N)n1 + [H],454
C-H,CC(=O)Oc1nc[c]c(C#N)n1 + [H],490
C-C,CC(=O)Oc1n[c]ccn1 + [C]#N,517

C#Cc1ccccc1NC(C)=O:

bond,radicals formed,enthalpy of homolysis (kJ/mol)
C-N,C#Cc1ccccc1[NH] + C[C]=O,350
C-C,C#Cc1ccccc1N[C]=O + [CH3],370
C-H,C#Cc1ccccc1NC([CH2])=O + [H],410
N-H,C#Cc1ccccc1[N]C(C)=O + [H],415
C-H,C#Cc1cc[c]cc1NC(C)=O + [H],472
C-N,C#Cc1[c]cccc1 + CC([NH])=O,474
C-H,C#Cc1ccc[c]c1NC(C)=O + [H],475
C-H,C#Cc1c[c]ccc1NC(C)=O + [H],475
C-H,C#Cc1[c]cccc1NC(C)=O + [H],476
C-H,[C]#Cc1ccccc1NC(C)=O + [H],529
C-C,[C]#C + CC(=O)Nc1[c]cccc1,595

CP(C)C(C=O)CCF:

bond,radicals formed,enthalpy of homolysis (kJ/mol)
C-P,C[P]C + O=C[CH]CCF,267
C-P,[CH3] + C[P]C(C=O)CCF,309
C-C,CP(C)[CH]C=O + [CH2]CF,323
C-C,CP(C)[CH]CCF + [CH]=O,334
C-H,CP(C)[C](C=O)CCF + [H],359
C-H,CP(C)C([C]=O)CCF + [H],373
C-C,[CH2]C(C=O)P(C)C + [CH2]F,379
C-H,[CH2]P(C)C(C=O)CCF + [H],403
C-H,CP(C)C([CH]CF)C=O + [H],414
C-H,CP(C)C(C=O)C[CH]F + [H],418
C-F,[CH2]CC(C=O)P(C)C + [F],477

CC(C)COc1cccc(C2CC2)c1:

bond,radicals formed,enthalpy of homolysis (kJ/mol)
C-O,[CH2]C(C)C + [O]c1cccc(C2CC2)c1,283
C-C,C[CH]C + [CH2]Oc1cccc(C2CC2)c1,364
C-C,[CH3] + C[CH]COc1cccc(C2CC2)c1,376
C-H,CC(C)[CH]Oc1cccc(C2CC2)c1 + [H],404
C-H,CC(C)COc1cccc([C]2CC2)c1 + [H],408
C-H,C[C](C)COc1cccc(C2CC2)c1 + [H],410
C-O,CC(C)C[O] + [c]1cccc(C2CC2)c1,426
C-H,[CH2]C(C)COc1cccc(C2CC2)c1 + [H],426
C-H,CC(C)COc1cccc(C2[CH]C2)c1 + [H],452
C-H,CC(C)COc1c[c]cc(C2CC2)c1 + [H],469
C-C,CC(C)COc1c[c]ccc1 + [CH]1CC1,470
C-H,CC(C)COc1[c]ccc(C2CC2)c1 + [H],473
C-H,CC(C)COc1cc[c]c(C2CC2)c1 + [H],473
C-H,CC(C)COc1[c]c(C2CC2)ccc1 + [H],476

C#Cc1cccc(NCC(C)=O)c1:

bond,radicals formed,enthalpy of homolysis (kJ/mol)
C-N,C#Cc1cccc([NH])c1 + [CH2]C(C)=O,291
C-C,C#Cc1cccc(N[CH2])c1 + C[C]=O,318
C-H,C#Cc1cccc(N[CH]C(C)=O)c1 + [H],319
C-C,C#Cc1cccc(NC[C]=O)c1 + [CH3],366
N-H,C#Cc1cccc([N]CC(C)=O)c1 + [H],383
C-H,C#Cc1cccc(NCC([CH2])=O)c1 + [H],402
C-N,C#Cc1c[c]ccc1 + CC(=O)C[NH],426
C-H,C#Cc1c[c]cc(NCC(C)=O)c1 + [H],471
C-H,C#Cc1cc[c]c(NCC(C)=O)c1 + [H],473
C-H,C#Cc1[c]c(NCC(C)=O)ccc1 + [H],477
C-H,C#Cc1[c]ccc(NCC(C)=O)c1 + [H],481
C-H,[C]#Cc1cccc(NCC(C)=O)c1 + [H],543
C-C,[C]#C + CC(=O)CNc1c[c]ccc1,584

CC(C)c1cnccc1S(C)(=O)=O:

bond,radicals formed,enthalpy of homolysis (kJ/mol)
C-S,CC(C)c1cnccc1[S](=O)=O + [CH3],300
C-C,[CH3] + C[CH]c1cnccc1S(C)(=O)=O,318
C-S,CC(C)c1[c]ccnc1 + C[S](=O)=O,327
C-H,C[C](C)c1cnccc1S(C)(=O)=O + [H],386
C-H,[CH2]C(C)c1cnccc1S(C)(=O)=O + [H],424
C-C,C[CH]C + CS(=O)(=O)c1[c]cncc1,426
C-H,[CH2]S(=O)(=O)c1ccncc1C(C)C + [H],436
C-H,CC(C)c1[c]nccc1S(C)(=O)=O + [H],444
C-H,CC(C)c1cn[c]cc1S(C)(=O)=O + [H],453
C-H,CC(C)c1cnc[c]c1S(C)(=O)=O + [H],475